## Computed conformers of COC/C(=C/c1ccc(N)cc1)C1CC1 (isolated molecules, atoms numbered as in the SMILES, hydrogens last, ±0.004 eV)

conformer: shape, ΔE (eV)
1: C1-O2-C3-C4 -68°; O2-C3-C4-C5 119°; C4-C5-C6-C7 -149°; C8-C9-N10-H24 27°; C3-C4-C13-C14 -66°, 0.000
2: C1-O2-C3-C4 -174°; O2-C3-C4-C5 -120°; C4-C5-C6-C7 -35°; C8-C9-N10-H24 -26°; C3-C4-C13-C14 66°, 0.017
3: C1-O2-C3-C4 176°; O2-C3-C4-C5 119°; C4-C5-C6-C7 35°; C8-C9-N10-H24 -156°; C3-C4-C13-C14 -135°, 0.019
4: C1-O2-C3-C4 -179°; O2-C3-C4-C5 3°; C4-C5-C6-C7 36°; C8-C9-N10-H24 156°; C3-C4-C13-C14 -134°, 0.020